# Tautomeric equilibria, computed (isolated molecules, 298.15 K, from a machine-learned potential, ±0.02 eV)

| tautomer A | tautomer B | ΔH (A to B) (eV) | ΔG (A to B) (eV) |
| --- | --- | --- | --- |
| CCCC=NCN=C(C)O | CCCC=NCNC(C)=O | -0.481 | -0.517 |
| C=C(O)NCN=CCCC | CCCC=NCNC(C)=O | -1.101 | -1.131 |
| CCCC(O)C=C(O)N=[N+]=[N-] | CCCC(O)CC(=O)N=[N+]=[N-] | -0.790 | -0.811 |
| C#CC(C=C(C)O)=C(O)NCCl | C#CC(CC(C)=O)C(=O)NCCl | -1.006 | -1.048 |
| C#CC(CC(C)=O)C(O)=NCCl | C#CC(CC(C)=O)C(=O)NCCl | -0.624 | -0.630 |
| C#CC(CC(C)=O)=C(O)NCCl | C#CC(CC(C)=O)C(=O)NCCl | -0.503 | -0.537 |
| C#CC(CC(=C)O)C(O)=NCCl | C#CC(CC(C)=O)C(=O)NCCl | -1.142 | -1.189 |